**Conformers, calculated (gas phase, atoms numbered as in the SMILES, hydrogens last, machine-learned potential, ±0.004 eV)**

C#C[C@H]1CCC=C[C@@H]1C=C

conformer	shape	energy above the lowest (eV)
1	C7-C8-C9-C10 121°	0.000
2	C7-C8-C9-C10 -13°	0.002
3	C7-C8-C9-C10 -13°	0.002
4	C7-C8-C9-C10 -123°	0.044
5	C7-C8-C9-C10 -129°	0.069

C#C[C@H]1CCC=C[C@H]1CC(C)=O

conformer	shape	energy above the lowest (eV)
1	C7-C8-C9-C10 -175°; C8-C9-C10-C11 -162°	0.000
2	C7-C8-C9-C10 -66°; C8-C9-C10-C11 168°	0.036
3	C7-C8-C9-C10 -69°; C8-C9-C10-C11 169°	0.043
4	C7-C8-C9-C10 -149°; C8-C9-C10-C11 -152°	0.062
5	C7-C8-C9-C10 -68°; C8-C9-C10-C11 -85°	0.105

C#C[C@H]1CCC=C[C@@H]1CC(C)=O

conformer	shape	energy above the lowest (eV)
1	C7-C8-C9-C10 69°; C8-C9-C10-C11 -170°	0.000
2	C7-C8-C9-C10 -62°; C8-C9-C10-C11 179°	0.056
3	C7-C8-C9-C10 65°; C8-C9-C10-C11 -166°	0.067
4	C7-C8-C9-C10 -66°; C8-C9-C10-C11 -107°	0.076

C#C[C@H]1CCC=C[C@@H]1CC=C

conformer	shape	energy above the lowest (eV)
1	C7-C8-C9-C10 -62°; C8-C9-C10-C11 -119°	0.000
2	C7-C8-C9-C10 67°; C8-C9-C10-C11 -117°	0.002
3	C7-C8-C9-C10 66°; C8-C9-C10-C11 113°	0.037
4	C7-C8-C9-C10 170°; C8-C9-C10-C11 121°	0.037
5	C7-C8-C9-C10 -62°; C8-C9-C10-C11 113°	0.040